Conformers, computed (gas phase, atoms numbered as in the SMILES, hydrogens last, machine-learned potential, ±0.004 eV)

**CS(=O)(=O)/C(O)=C/C(=O)CF**

conformer: shape | ΔE (eV)
1: C1-S2-C5-O6 -54°; S2-C5-O6-H15 -177°; C5-C7-C8-O9 2°; C7-C8-C10-F11 -2°; hydrogen bond O6-H···O9 1.68 Å | 0.000
2: C1-S2-C5-O6 1°; S2-C5-O6-H15 180°; C5-C7-C8-O9 0°; C7-C8-C10-F11 -180°; hydrogen bond O6-H···O9 1.65 Å | 0.138
3: C1-S2-C5-O6 96°; S2-C5-O6-H15 13°; C5-C7-C8-O9 -177°; C7-C8-C10-F11 179°; hydrogen bond O6-H···O3 2.00 Å | 0.317
4: C1-S2-C5-O6 95°; S2-C5-O6-H15 13°; C5-C7-C8-O9 156°; C7-C8-C10-F11 -46°; hydrogen bond O6-H···O3 2.01 Å | 0.345

**CS(=O)(=O)/C(O)=C\C(=O)CF**

1: C1-S2-C5-O6 111°; S2-C5-O6-H15 2°; C5-C7-C8-O9 20°; C7-C8-C10-F11 -4°; hydrogen bond O6-H···O3 1.87 Å | 0.000
2: C1-S2-C5-O6 112°; S2-C5-O6-H15 2°; C5-C7-C8-O9 22°; C7-C8-C10-F11 -176°; hydrogen bond O6-H···O3 1.87 Å | 0.074
3: C1-S2-C5-O6 79°; S2-C5-O6-H15 25°; C5-C7-C8-O9 -132°; C7-C8-C10-F11 9°; hydrogen bond O6-H···O4 2.10 Å | 0.114

**C[Si](C)(C)[C@@H]1CC[C@@H](c2ccccc2)C1=O**

1: C1-Si2-C5-C6 -48°; C7-C8-C9-C10 72° | 0.000
2: C1-Si2-C5-C6 -169°; C7-C8-C9-C10 -173° | 0.011
3: C1-Si2-C5-C6 -178°; C7-C8-C9-C10 -175° | 0.021
4: C1-Si2-C5-C6 -177°; C7-C8-C9-C10 105° | 0.048

**FC(F)c1ccc(-c2cccs2)o1**

1: F1-C2-C4-C5 -8°; C6-C7-C8-C9 -178° | 0.000
2: F1-C2-C4-C5 -12°; C6-C7-C8-C9 -1° | 0.014

**CC(=O)CC(=O)[C@@H](O)C(N)=O**

1: C1-C2-C4-C5 154°; C2-C4-C5-O6 133°; C4-C5-C7-O8 -175°; C5-C7-O8-H18 -4°; C5-C7-C9-N10 -120°; hydrogen bond O8-H···O6 1.95 Å | 0.000
2: C1-C2-C4-C5 -160°; C2-C4-C5-O6 -97°; C4-C5-C7-O8 -172°; C5-C7-O8-H18 -6°; C5-C7-C9-N10 -114°; hydrogen bond O8-H···O6 1.95 Å | 0.012
3: C1-C2-C4-C5 -79°; C2-C4-C5-O6 4°; C4-C5-C7-O8 -10°; C5-C7-O8-H18 127°; C5-C7-C9-N10 54°; hydrogen bond O8-H···O11 1.93 Å; hydrogen bond N10-H···O6 2.17 Å | 0.118

**CC(=O)NC[C@@H](N)c1ccc(C)cc1**

1: C1-C2-N4-C5 174°; C2-N4-C5-C6 -81°; N4-C5-C6-N7 178°; C5-C6-N7-H22 179°; C5-C6-C8-C9 100° | 0.000
2: C1-C2-N4-C5 177°; C2-N4-C5-C6 -82°; N4-C5-C6-N7 178°; C5-C6-N7-H22 179°; C5-C6-C8-C9 101° | 0.000
3: C1-C2-N4-C5 171°; C2-N4-C5-C6 -78°; N4-C5-C6-N7 179°; C5-C6-N7-H22 179°; C5-C6-C8-C9 -77° | 0.008
4: C1-C2-N4-C5 179°; C2-N4-C5-C6 81°; N4-C5-C6-N7 59°; C5-C6-N7-H22 176°; C5-C6-C8-C9 -84° | 0.018
5: C1-C2-N4-C5 177°; C2-N4-C5-C6 153°; N4-C5-C6-N7 55°; C5-C6-N7-H22 69°; C5-C6-C8-C9 111° | 0.031